Computed tautomers (gas phase, 298.15 K, ±0.3 to 0.7 kcal/mol):

tautomer A: tautomer B, ΔH (A to B) (kcal/mol), ΔG (A to B) (kcal/mol), B at equilibrium (%)
OC(O)=COCOCc1ccco1: O=C(O)COCOCc1ccco1, -23.3, -23.2, >99
CCN=C(O)C(CCN)C(C)(C)C: CCNC(=O)C(CCN)C(C)(C)C, -16.0, -16.5, >99
CCNC(O)=C(CCN)C(C)(C)C: CCNC(=O)C(CCN)C(C)(C)C, -27.3, -27.7, >99
C=C(O)N(S)C(=O)O: CC(=O)N(S)C(=O)O, -21.4, -21.8, >99
OCc1cnn[nH]1: OCc1c[nH]nn1, -0.5, -0.5, 71
OCc1cn[nH]n1: OCc1c[nH]nn1, 2.9, 2.9, <1
CC=C(N)C(O)NCN=C(C)O: CCC(N)C(=O)NCNC(C)=O, -36.9, -38.7, >99
CCC(N)=C(O)NCNC(C)=O: CCC(N)C(=O)NCNC(C)=O, -21.9, -22.3, >99
CC=C(N)C(O)NCNC(C)=O: CCC(N)C(=O)NCNC(C)=O, -26.4, -26.3, >99
CCC(=N)C(O)NCN=C(C)O: CCC(N)C(=O)NCNC(C)=O, -34.1, -35.7, >99
OCCOC(O)=NCS: O=C(NCS)OCCO, -19.3, -19.5, >99
NS(=O)(=O)C(F)(F)C1=NC(=CC(O)O)NN1: NS(=O)(=O)C(F)(F)c1nnc(CC(O)O)[nH]1, -32.5, -32.1, >99
NS(=O)(=O)C(F)(F)c1nc(CC(O)O)n[nH]1: NS(=O)(=O)C(F)(F)c1nnc(CC(O)O)[nH]1, 1.3, 1.6, 6
NS(=O)(=O)C(F)(F)c1n[nH]c(CC(O)O)n1: NS(=O)(=O)C(F)(F)c1nnc(CC(O)O)[nH]1, 3.4, 3.5, <1
NS(=O)(=O)C(F)(F)C1=NNC(=CC(O)O)N1: NS(=O)(=O)C(F)(F)c1nnc(CC(O)O)[nH]1, -24.3, -23.3, >99
N#CC(N)C(O)=NCO: N#CC(N)C(=O)NCO, -14.8, -14.9, >99
N#CC(N)=C(O)NCO: N#CC(N)C(=O)NCO, -12.7, -12.5, >99
N#CC(=N)C(O)NCO: N#CC(N)C(=O)NCO, -23.7, -23.9, >99
N#CCNC(O)=NCCl: N#CCNC(=O)NCCl, -13.5, -13.6, >99
N#CCN=C(O)NCCl: N#CCNC(=O)NCCl, -14.2, -14.1, >99
C=CC(=CO)C(=O)OC: C=CC(C=O)C(=O)OC, 6.1, 4.4, <1
N=C1CC(=C(O)O)OC1O: NC1CC(C(=O)O)OC1=O, -43.2, -42.3, >99
NC1CC(=C(O)O)OC1=O: NC1CC(C(=O)O)OC1=O, -23.7, -22.6, >99
NC1=C(O)OC(=C(O)O)C1: NC1CC(C(=O)O)OC1=O, -46.2, -44.9, >99
NC1=C(O)OC(C(=O)O)C1: NC1CC(C(=O)O)OC1=O, -24.0, -23.7, >99
[O-][N+](O)=CSCF: O=[N+]([O-])CSCF, -11.2, -11.2, >99